Conformers (calculated, gas phase, atoms numbered as in the SMILES, hydrogens last, ±0.004 eV):

Cl[N@]1C[C@@H]1Oc1ccccc1:

| conformer | shape | energy above the lowest (eV) |
| --- | --- | --- |
| 1 | C3-C4-O5-C6 -158°; C4-O5-C6-C7 16° | 0.000 |
| 2 | C3-C4-O5-C6 86°; C4-O5-C6-C7 178° | 0.121 |

Clc1ccc([C@H]2C[N@@]2C2CC2)cc1:

| conformer | shape | energy above the lowest (eV) |
| --- | --- | --- |
| 1 | C4-C5-C6-C7 34°; C7-N8-C9-C10 -115° | 0.000 |
| 2 | C4-C5-C6-C7 -143°; C7-N8-C9-C10 176° | 0.002 |
| 3 | C4-C5-C6-C7 -145°; C7-N8-C9-C10 9° | 0.111 |

Clc1ccc([C@H]2C[N@@]2Cc2ccccc2)cc1:

| conformer | shape | energy above the lowest (eV) |
| --- | --- | --- |
| 1 | C4-C5-C6-C7 -162°; C7-N8-C9-C10 149°; N8-C9-C10-C11 -141° | 0.000 |
| 2 | C4-C5-C6-C7 -168°; C7-N8-C9-C10 144°; N8-C9-C10-C11 38° | 0.001 |
| 3 | C4-C5-C6-C7 -157°; C7-N8-C9-C10 152°; N8-C9-C10-C11 35° | 0.002 |
| 4 | C4-C5-C6-C7 -157°; C7-N8-C9-C10 155°; N8-C9-C10-C11 -140° | 0.003 |
| 5 | C4-C5-C6-C7 -154°; C7-N8-C9-C10 -87°; N8-C9-C10-C11 -40° | 0.063 |

FC(F)(F)O[C@H]1C[N@]1C1CC1:

| conformer | shape | energy above the lowest (eV) |
| --- | --- | --- |
| 1 | F1-C2-O5-C6 59°; C2-O5-C6-C7 -159°; C7-N8-C9-C10 113° | 0.000 |
| 2 | F1-C2-O5-C6 59°; C2-O5-C6-C7 87°; C7-N8-C9-C10 -178° | 0.032 |

FC(F)(F)O[C@H]1C[N@@]1C1CC1:

| conformer | shape | energy above the lowest (eV) |
| --- | --- | --- |
| 1 | F1-C2-O5-C6 54°; C2-O5-C6-C7 -170°; C7-N8-C9-C10 -179° | 0.000 |
| 2 | F1-C2-O5-C6 179°; C2-O5-C6-C7 91°; C7-N8-C9-C10 -111° | 0.034 |